## Bond strengths, computed (gas phase, 298.15 K, machine-learned potential, ±1.9 kJ/mol)

### C#CC=COC

bond	radicals formed	bond dissociation enthalpy (kJ/mol)
C-C	[C]#C + [CH]=COC	584.4
C-O	[CH]=CC#C + C[O] (methoxy radical)	433.1
C-O	C#CC=C[O] + [CH3] (methyl radical)	240.3
C-H	[C]#CC=COC + [H] (hydrogen atom)	527.0
C-H	C#C[C]=COC + [H] (hydrogen atom)	428.9
C-H	C#CC=[C]OC + [H] (hydrogen atom)	465.2
C-H	C#CC=CO[CH2] + [H] (hydrogen atom)	413.3

### N#Cc1c[nH]cc1N

bond	radicals formed	bond dissociation enthalpy (kJ/mol)
C-C	[C]#N + Nc1[c]c[nH]c1	604.8
C-N	N#Cc1[c]c[nH]c1 + [NH2] (amino radical)	456.0
C-H	N#Cc1[c][nH]cc1N + [H] (hydrogen atom)	506.3
N-H	N#CC1=C[N]C=C1N + [H] (hydrogen atom)	355.1
C-H	N#Cc1c[nH][c]c1N + [H] (hydrogen atom)	479.4
N-H	N#Cc1c[nH]cc1[NH] + [H] (hydrogen atom)	366.1

### C=Cn1ccnc1

bond	radicals formed	bond dissociation enthalpy (kJ/mol)
C-N	[CH]=C (vinyl radical) + C1=CN=C[N]1	395.2
C-H	[CH]=Cn1ccnc1 + [H] (hydrogen atom)	473.2
C-H	C=[C]n1ccnc1 + [H] (hydrogen atom)	460.4
C-H	C=Cn1[c]cnc1 + [H] (hydrogen atom)	502.7
C-H	C=Cn1c[c]nc1 + [H] (hydrogen atom)	491.6
C-H	C=Cn1[c]ncc1 + [H] (hydrogen atom)	489.6

### CS(=O)(=O)CC(=O)CF

bond	radicals formed	bond dissociation enthalpy (kJ/mol)
C-S	[CH3] (methyl radical) + O=C(CF)C[S](=O)=O	309.9
C-S	C[S](=O)=O + [CH2]C(=O)CF	263.8
C-C	[CH2]S(C)(=O)=O + O=[C]CF	359.8
C-C	CS(=O)(=O)C[C]=O + [CH2]F	356.9
C-F	[CH2]C(=O)CS(C)(=O)=O + [F] (fluorine atom)	429.9
C-H	[CH2]S(=O)(=O)CC(=O)CF + [H] (hydrogen atom)	438.3
C-H	CS(=O)(=O)[CH]C(=O)CF + [H] (hydrogen atom)	418.9
C-H	CS(=O)(=O)CC(=O)[CH]F + [H] (hydrogen atom)	378.3

### Fc1cc(Cl)on1

bond	radicals formed	bond dissociation enthalpy (kJ/mol)
C-F	[F] (fluorine atom) + Clc1c[c]no1	531.4
C-Cl	Fc1c[c]on1 + [Cl] (chlorine atom)	416.4
C-H	Fc1[c]c(Cl)on1 + [H] (hydrogen atom)	518.6

### Cc1nnc(N)nc1N

bond	radicals formed	bond dissociation enthalpy (kJ/mol)
C-C	[CH3] (methyl radical) + Nc1[c]nnc(N)n1	423.6
C-N	Cc1nn[c]nc1N + [NH2] (amino radical)	463.7
C-N	Cc1[c]nc(N)nn1 + [NH2] (amino radical)	444.9
C-H	[CH2]c1nnc(N)nc1N + [H] (hydrogen atom)	379.0
N-H	Cc1nnc([NH])nc1N + [H] (hydrogen atom)	427.3
N-H	Cc1nnc(N)nc1[NH] + [H] (hydrogen atom)	415.2